Conformers, computed (gas phase, atoms numbered as in the SMILES, hydrogens last, ±0.1 kcal/mol)

C[Si](C)(C)c1cc(CC(=O)O)[nH]n1:

{"conformer": "1", "shape": "C1-Si2-C5-C6 2°; C6-C7-C8-C9 151°; C7-C8-C9-O10 30°; C8-C9-O11-H26 -177°; hydrogen bond N12-H···O10 2.18 Å", "relative_energy_kcal_per_mol": 0.00}
{"conformer": "2", "shape": "C1-Si2-C5-C6 -94°; C6-C7-C8-C9 156°; C7-C8-C9-O10 25°; C8-C9-O11-H26 -177°; hydrogen bond N12-H···O10 2.15 Å", "relative_energy_kcal_per_mol": 0.07}
{"conformer": "3", "shape": "C1-Si2-C5-C6 -76°; C6-C7-C8-C9 154°; C7-C8-C9-O10 29°; C8-C9-O11-H26 -177°; hydrogen bond N12-H···O10 2.17 Å", "relative_energy_kcal_per_mol": 0.17}
{"conformer": "4", "shape": "C1-Si2-C5-C6 6°; C6-C7-C8-C9 125°; C7-C8-C9-O10 -116°; C8-C9-O11-H26 -179°", "relative_energy_kcal_per_mol": 1.36}

CC(=O)CCC(=O)SCOC(F)(F)F:

{"conformer": "1", "shape": "C1-C2-C4-C5 168°; C2-C4-C5-C6 -65°; C4-C5-C6-O7 -19°; C5-C6-S8-C9 175°; C6-S8-C9-O10 -86°", "relative_energy_kcal_per_mol": 0.00}
{"conformer": "2", "shape": "C1-C2-C4-C5 170°; C2-C4-C5-C6 -65°; C4-C5-C6-O7 -22°; C5-C6-S8-C9 175°; C6-S8-C9-O10 -86°", "relative_energy_kcal_per_mol": 0.00}
{"conformer": "3", "shape": "C1-C2-C4-C5 -173°; C2-C4-C5-C6 65°; C4-C5-C6-O7 23°; C5-C6-S8-C9 -173°; C6-S8-C9-O10 85°", "relative_energy_kcal_per_mol": 0.01}
{"conformer": "4", "shape": "C1-C2-C4-C5 160°; C2-C4-C5-C6 -66°; C4-C5-C6-O7 -7°; C5-C6-S8-C9 178°; C6-S8-C9-O10 -85°", "relative_energy_kcal_per_mol": 0.11}
{"conformer": "5", "shape": "C1-C2-C4-C5 168°; C2-C4-C5-C6 -64°; C4-C5-C6-O7 -21°; C5-C6-S8-C9 177°; C6-S8-C9-O10 -175°", "relative_energy_kcal_per_mol": 2.68}

COC(=O)[C@@]1(C(=O)O)OCC[C@@H]2CNO[C@@H]21:

{"conformer": "1", "shape": "C1-O2-C3-O4 5°; O2-C3-C5-C6 91°; C3-C5-C6-O7 -56°; C5-C6-O8-H20 0°; C3 on C5 axial; C6 on C5 equatorial; C13 on C12 equatorial; O15 on C16 axial; hydrogen bond O8-H···O9 1.89 Å", "relative_energy_kcal_per_mol": 0.00}
{"conformer": "2", "shape": "C1-O2-C3-O4 6°; O2-C3-C5-C6 90°; C3-C5-C6-O7 -57°; C5-C6-O8-H20 0°; C3 on C5 axial; C6 on C5 equatorial; C13 on C12 equatorial; O15 on C16 axial; hydrogen bond O8-H···O9 1.88 Å", "relative_energy_kcal_per_mol": 0.60}
{"conformer": "3", "shape": "C1-O2-C3-O4 -1°; O2-C3-C5-C6 -50°; C3-C5-C6-O7 -58°; C5-C6-O8-H20 -1°; hydrogen bond O8-H···O9 1.90 Å", "relative_energy_kcal_per_mol": 2.43}
{"conformer": "4", "shape": "C1-O2-C3-O4 4°; O2-C3-C5-C6 104°; C3-C5-C6-O7 -51°; C5-C6-O8-H20 179°; C3 on C5 axial; C6 on C5 equatorial; C13 on C12 equatorial; O15 on C16 axial", "relative_energy_kcal_per_mol": 3.19}
{"conformer": "5", "shape": "C1-O2-C3-O4 4°; O2-C3-C5-C6 95°; C3-C5-C6-O7 -51°; C5-C6-O8-H20 179°; C3 on C5 axial; C6 on C5 equatorial; C13 on C12 equatorial; O15 on C16 axial", "relative_energy_kcal_per_mol": 3.26}

COC(=O)[C@@]1(C(=O)O)OCC[C@@H]2CNO[C@H]21:

{"conformer": "1", "shape": "C1-O2-C3-O4 -4°; O2-C3-C5-C6 28°; C3-C5-C6-O7 -93°; C5-C6-O8-H20 12°; C3 on C5 axial; C6 on C5 equatorial; C13 on C12 equatorial; O15 on C16 equatorial; hydrogen bond O8-H···O9 1.95 Å", "relative_energy_kcal_per_mol": 0.00}
{"conformer": "2", "shape": "C1-O2-C3-O4 -4°; O2-C3-C5-C6 -72°; C3-C5-C6-O7 -17°; C5-C6-O8-H20 177°; C3 on C5 axial; C6 on C5 equatorial; C13 on C12 equatorial; O15 on C16 equatorial", "relative_energy_kcal_per_mol": 0.30}
{"conformer": "3", "shape": "C1-O2-C3-O4 6°; O2-C3-C5-C6 76°; C3-C5-C6-O7 5°; C5-C6-O8-H20 -179°; C3 on C5 axial; C6 on C5 equatorial; C13 on C12 equatorial; O15 on C16 equatorial", "relative_energy_kcal_per_mol": 0.59}
{"conformer": "4", "shape": "C1-O2-C3-O4 0°; O2-C3-C5-C6 26°; C3-C5-C6-O7 91°; C5-C6-O8-H20 3°; C3 on C5 axial; C6 on C5 equatorial; C13 on C12 equatorial; O15 on C16 equatorial; hydrogen bond O8-H···O15 1.90 Å", "relative_energy_kcal_per_mol": 0.66}
{"conformer": "5", "shape": "C1-O2-C3-O4 -1°; O2-C3-C5-C6 -156°; C3-C5-C6-O7 151°; C5-C6-O8-H20 16°; hydrogen bond O8-H···O4 1.73 Å", "relative_energy_kcal_per_mol": 1.71}

COC(=O)[C@@]1(C(=O)O)OCC[C@H]2CNO[C@@H]21:

{"conformer": "1", "shape": "C1-O2-C3-O4 1°; O2-C3-C5-C6 -9°; C3-C5-C6-O7 97°; C5-C6-O8-H20 -9°; C3 on C5 equatorial; C6 on C5 axial; C13 on C12 equatorial; O15 on C16 equatorial; hydrogen bond O8-H···O15 1.78 Å", "relative_energy_kcal_per_mol": 0.00}
{"conformer": "2", "shape": "C1-O2-C3-O4 -2°; O2-C3-C5-C6 32°; C3-C5-C6-O7 99°; C5-C6-O8-H20 1°; C3 on C5 equatorial; C6 on C5 axial; C13 on C12 equatorial; O15 on C16 equatorial; hydrogen bond O8-H···O15 1.84 Å", "relative_energy_kcal_per_mol": 0.37}
{"conformer": "3", "shape": "C1-O2-C3-O4 -2°; O2-C3-C5-C6 -164°; C3-C5-C6-O7 97°; C5-C6-O8-H20 -3°; C3 on C5 equatorial; C6 on C5 axial; C13 on C12 equatorial; O15 on C16 equatorial; hydrogen bond O8-H···O15 1.81 Å", "relative_energy_kcal_per_mol": 0.79}
{"conformer": "4", "shape": "C1-O2-C3-O4 0°; O2-C3-C5-C6 -146°; C3-C5-C6-O7 147°; C5-C6-O8-H20 9°; C3 on C5 equatorial; C6 on C5 axial; C13 on C12 equatorial; O15 on C16 equatorial; hydrogen bond O8-H···O4 1.76 Å", "relative_energy_kcal_per_mol": 1.34}
{"conformer": "5", "shape": "C1-O2-C3-O4 0°; O2-C3-C5-C6 -52°; C3-C5-C6-O7 141°; C5-C6-O8-H20 -176°; C3 on C5 equatorial; C6 on C5 axial; C13 on C12 equatorial; O15 on C16 equatorial", "relative_energy_kcal_per_mol": 1.56}

O=C(O)CC(=O)Nc1cccc(Cl)c1:

{"conformer": "1", "shape": "O1-C2-O3-H15 1°; O1-C2-C4-C5 22°; C2-C4-C5-O6 163°; C4-C5-N7-C8 -178°; C5-N7-C8-C9 1°; hydrogen bond N7-H···O1 1.90 Å", "relative_energy_kcal_per_mol": 0.00}
{"conformer": "2", "shape": "O1-C2-O3-H15 1°; O1-C2-C4-C5 27°; C2-C4-C5-O6 160°; C4-C5-N7-C8 -178°; C5-N7-C8-C9 180°; hydrogen bond N7-H···O1 1.91 Å", "relative_energy_kcal_per_mol": 0.01}
{"conformer": "3", "shape": "O1-C2-O3-H15 0°; O1-C2-C4-C5 0°; C2-C4-C5-O6 179°; C4-C5-N7-C8 -180°; C5-N7-C8-C9 0°; hydrogen bond N7-H···O1 1.88 Å", "relative_energy_kcal_per_mol": 0.04}
{"conformer": "4", "shape": "O1-C2-O3-H15 0°; O1-C2-C4-C5 2°; C2-C4-C5-O6 178°; C4-C5-N7-C8 -180°; C5-N7-C8-C9 -178°; hydrogen bond N7-H···O1 1.88 Å", "relative_energy_kcal_per_mol": 0.05}
{"conformer": "5", "shape": "O1-C2-O3-H15 -175°; O1-C2-C4-C5 152°; C2-C4-C5-O6 38°; C4-C5-N7-C8 -176°; C5-N7-C8-C9 176°; hydrogen bond O3-H···O6 1.75 Å", "relative_energy_kcal_per_mol": 1.87}